# Heats of reaction, computed (isolated molecules, 298.15 K, ±0.02 eV)

reaction: type; ΔH (eV); ΔG (eV)
C=CC(C)CCCC + Cl (hydrogen chloride) = CCCCC(C)CCCl: addition of hydrogen chloride to the C=C bond; -0.599; -0.101
C=CC(C)CCCC + C=CC=C (1,3-butadiene) = CCCCC(C)C1CC=CCC1: Diels-Alder reaction with 1,3-butadiene; -1.632; -0.962
C=C(C)CP(C)(C)=O + C (methane) = C=CC (propene) + CCP(C)(C)=O: exchange of groups with methane; 0.313; 0.204
C=C(C)CP(C)(C)=O + Cl (hydrogen chloride) = CC(C)(Cl)CP(C)(C)=O: addition of hydrogen chloride to the C=C bond; -0.666; -0.168
C=CCc1ccco1 (2-allylfuran) + O (water) = CC(O)Cc1ccco1: addition of water to the C=C bond; -0.629; -0.138
C=CCc1ccco1 (2-allylfuran) + Cl (hydrogen chloride) = ClCCCc1ccco1: addition of hydrogen chloride to the C=C bond; -0.717; -0.244
C=CCC(C)CC(C)=O + CO (methanol) = C=CCC(C)CC(C)(O)OC: addition of methanol to the carbonyl group; -0.270; 0.342
C=CCC(C)CC(C)=O + ClCl (chlorine) = C=CCC(C)C(Cl)C(C)=O + Cl (hydrogen chloride): chlorination of a saturated carbon; -1.234; -1.177
C#CCCCC(=O)OC + [H][H] (hydrogen) = C=CCCCC(=O)OC: hydrogenation of the C#C bond to C=C; -1.711; -1.328
C#CCCCC(=O)OC + C (methane) = C#CC (propyne) + CCCC(=O)OC: exchange of groups with methane; 0.124; 0.061
CSC(N)C(=O)NCF + C (methane) = CC(=O)NCF + CSCN: exchange of groups with methane; 0.203; 0.061
CSC(N)C(=O)NCF + O (water) = CSC(N)C(=O)O + NCF: hydrolysis of the C(=O)-N bond; 0.093; 0.044
O=C(O)C=NO + C (methane) = CC=NO + O=CO (formic acid): exchange of groups with methane; 0.169; 0.072
O=C(O)C=NO + C (methane) = C=NO + CC(=O)O (acetic acid): exchange of groups with methane; 0.053; -0.061
FCN=CBr + ClCl (chlorine) = FC(Cl)N=CBr + Cl (hydrogen chloride): chlorination of a saturated carbon; -1.236; -1.196
FCN=CBr + [H][H] (hydrogen) = FCNCBr: hydrogenation of the C=N bond; -1.134; -0.756